# Deprotonation enthalpies (computed, gas phase, 298.15 K, ±0.02 eV)

## CC(CC[N+](=O)[O-])S(C)(=O)=O

ion formed: atom, deprotonation enthalpy (eV)
CC(C[CH-][N+](=O)[O-])S(C)(=O)=O: C, 14.766
[CH2-]S(=O)(=O)C(C)CC[N+](=O)[O-]: C, 15.489
C[C-](CC[N+](=O)[O-])S(C)(=O)=O: C, 15.538

## CC(CC[N+](=O)[O-])[N+](=O)[O-]

CC(C[CH-][N+](=O)[O-])[N+](=O)[O-]: C, 14.872
C[C-](CC[N+](=O)[O-])[N+](=O)[O-]: C, 14.908

## CC(CCc1ccccc1)N[N+](=O)[O-]

CC(CCc1ccccc1)[N-][N+](=O)[O-]: N, 14.647